Reaction enthalpies from bond strengths, calculated (isolated molecules, 298.15 K, bond dissociation enthalpies in kJ/mol, ±2 kJ/mol)

FC(F)(F)C1CO1 + OO -> OC1CO1 + OC(F)(F)F
Broken: C-C in FC(F)(F)C1CO1 428.4, O-O in OO 209.5
Formed: C-O in OC1CO1 441.5, C-O in OC(F)(F)F 479.6
ΔH = 637.9 - 921.1 = -283.2 kJ/mol